**Acidities, calculated (gas phase, 298.15 K, machine-learned potential, ±0.5 kcal/mol)**

**CCC1CC1C=NO**

| ion formed | atom | deprotonation enthalpy (kcal/mol) |
| --- | --- | --- |
| CCC1CC1C=N[O-] | O | 362.6 |

**CCC1CCC(C(C)C)C1NC**

| ion formed | atom | deprotonation enthalpy (kcal/mol) |
| --- | --- | --- |
| CCC1CCC(C(C)C)C1[N-]C | N | 385.9 |

**CCC1CCC(C)N1**

| ion formed | atom | deprotonation enthalpy (kcal/mol) |
| --- | --- | --- |
| CCC1CCC(C)[N-]1 | N | 385.5 |

**CCC1CCC(N)CS1**

| ion formed | atom | deprotonation enthalpy (kcal/mol) |
| --- | --- | --- |
| CCC1CCC([NH-])CS1 | N | 387.5 |

**CCC1CCC(NN)(C(F)(F)F)OC1C=O**

| ion formed | atom | deprotonation enthalpy (kcal/mol) |
| --- | --- | --- |
| CCC1CCC(NN)(C(F)(F)F)O[C-]1C=O | C | 347.9 |
| CCC1CCC(N[NH-])(C(F)(F)F)OC1C=O | N | 371.8 |

**CCC1CCC(OC)C(N(O)C(=O)O)(C(F)(F)F)C1**

| ion formed | atom | deprotonation enthalpy (kcal/mol) |
| --- | --- | --- |
| CCC1CCC(OC)C(N(O)C(=O)[O-])(C(F)(F)F)C1 | O | 325.2 |
| CCC1CCC(OC)C(N([O-])C(=O)O)(C(F)(F)F)C1 | O | 350.5 |

**CCC1CCC2(NN)CCNC12**

| ion formed | atom | deprotonation enthalpy (kcal/mol) |
| --- | --- | --- |
| CCC1CCC2(NN)CC[N-]C12 | N | 382.6 |
| CCC1CCC2([N-]N)CCNC12 | N | 385.5 |
| CCC1CCC2(N[NH-])CCNC12 | N | 387.7 |